Enthalpies of isomers, calculated (isolated molecules, 298.15 K)

C10H12N2O3 (±3 kJ/mol)

isomer	enthalpy above the lowest of these (kJ/mol)
NC(=O)N[C@H](Cc1ccccc1)C(=O)O	0.0
COCNC(=O)c1cccc(C(N)=O)c1	93.0
COc1ccc([C@H](CC(N)=O)N=O)cc1	350.0
Cc1ccc(CNC(=O)C[N+](=O)[O-])cc1	361.6

C11H14S (±0.9 kJ/mol)

isomer	enthalpy above the lowest of these (kJ/mol)
CS[C@H]1C[C@@H]1Cc1ccccc1	0.0
CS[C@H]1C[C@H]1Cc1ccccc1	4.4

C8H11Cl (±0.8 kJ/mol)

isomer	enthalpy above the lowest of these (kJ/mol)
C#CC[C@H]1CC[C@@H]1CCl	0.0
C#CC[C@H]1CC[C@H]1CCl	7.3

C14H21N3O3S2 (±1.3 kJ/mol)

isomer	enthalpy above the lowest of these (kJ/mol)
NC[C@H]1[C@H](/C=N/O)CSCC[C@H]1S(=O)(=O)Nc1ccccc1	0.0
NC[C@H]1[C@@H](/C=N/O)CSCC[C@@H]1S(=O)(=O)Nc1ccccc1	9.6
NC[C@H]1[C@@H](/C=N\O)CSCC[C@@H]1S(=O)(=O)Nc1ccccc1	11.7
NC[C@H]1[C@@H](/C=N\O)CSCC[C@H]1S(=O)(=O)Nc1ccccc1	19.6

C9H11NS (±0.9 kJ/mol)

isomer	enthalpy above the lowest of these (kJ/mol)
CS[C@H]1C[C@H]1c1ccncc1	0.0
CS[C@H]1C[C@@H]1c1ccncc1	2.4

C3H5NO3 (±0.7 kJ/mol)

isomer	enthalpy above the lowest of these (kJ/mol)
O=NO/C=C/CO	0.0
O=NO/C=C\CO	1.4

C8H11NO2 (±0.9 kJ/mol)

isomer	enthalpy above the lowest of these (kJ/mol)
N#CCCC(=O)/C=C/CCO	0.0
N#CCCC(=O)/C=C\CCO	1.5

C14H20O3 (±3 kJ/mol)

isomer	enthalpy above the lowest of these (kJ/mol)
CC(C)(C)[C@H](O)C(=O)OCCc1ccccc1	0.0
C[C@H]([C@H]1CCCOC1)[C@H](O)c1ccccc1O	59.3
COc1ccc(CC(=O)C[C@H](O)C(C)C)cc1	75.5
O=C(O)[C@]1(C#CCCO)CCC[C@@H]2CCC[C@H]21	129.2